Geometry and vibrations, computed (gas phase, Å, at the energy minimum)

**CO[C@H](Cc1cccnc1C)C[C@H]1CCCC[C@@H]1OC, C17H27NO2**

47
CO[C@H](Cc1cccnc1C)C[C@H]1CCCC[C@@H]1OC
C -0.65 0.30 2.17
O 0.58 0.16 1.48
C 0.47 -0.62 0.29
C 1.20 -1.95 0.48
C 0.59 -2.79 1.56
C -0.55 -3.55 1.29
C -1.15 -4.28 2.30
C -0.60 -4.22 3.57
N 0.49 -3.50 3.86
C 1.08 -2.80 2.88
C 2.30 -2.02 3.27
C 1.08 0.17 -0.86
C 0.48 1.55 -1.12
C 1.50 2.44 -1.83
C 0.97 3.84 -2.12
C -0.32 3.76 -2.93
C -1.35 2.90 -2.22
C -0.80 1.50 -1.94
O -1.75 0.70 -1.24
C -2.83 0.27 -2.04
H -1.40 0.80 1.54
H -0.45 0.91 3.04
H -1.04 -0.67 2.49
H -0.58 -0.81 0.08
H 1.16 -2.50 -0.47
H 2.25 -1.74 0.69
H -0.95 -3.56 0.28
H -2.03 -4.87 2.11
H -1.03 -4.76 4.39
H 2.19 -0.97 3.03
H 3.18 -2.39 2.74
H 2.47 -2.14 4.34
H 2.15 0.30 -0.63
H 1.03 -0.43 -1.77
H 0.24 2.01 -0.15
H 2.40 2.50 -1.21
H 1.79 1.96 -2.77
H 0.77 4.35 -1.18
H 1.72 4.42 -2.65
H -0.10 3.34 -3.91
H -0.72 4.76 -3.10
H -1.62 3.35 -1.26
H -2.26 2.83 -2.82
H -0.58 1.01 -2.90
H -3.47 1.09 -2.36
H -3.41 -0.42 -1.44
H -2.46 -0.25 -2.94

Vibrational wavenumbers, cm⁻¹: 16, 28, 42, 51, 58, 71, 88, 105, 123, 154, 164, 169, 177, 188, 212, 247, 275, 284, 308, 325, 340, 364, 413, 419, 433, 451, 475, 483, 509, 524, 541, 574, 588, 629, 744, 764, 791, 810, 821, 852, 866, 870, 890, 922, 934, 959, 970, 990, 995, 1017, 1023, 1050, 1063, 1066, 1073, 1090, 1094, 1118, 1124, 1136, 1140, 1147, 1164, 1170, 1183, 1185, 1189, 1212, 1216, 1225, 1248, 1253, 1266, 1272, 1287, 1291, 1301, 1308, 1321, 1344, 1354, 1364, 1373, 1383, 1389, 1395, 1404, 1405, 1415, 1422, 1469, 1475, 1479, 1481, 1484, 1489, 1491, 1492, 1495, 1496, 1499, 1502, 1508, 1509, 1520, 1522, 1620, 1637, 2937, 2999, 3003, 3004, 3009, 3019, 3025, 3030, 3035, 3038, 3040, 3053, 3063, 3068, 3072, 3074, 3076, 3080, 3088, 3101, 3112, 3129, 3129, 3155, 3163, 3171, 3205
Zero-point energy: 1098 kJ/mol
Entropy at 298.15 K (vibrations below 60 cm^-1 counted as 60): 626.9 J/(mol K)
Rotational constants (GHz): 0.736, 0.165, 0.148

**CO[C@H](Cc1cccnc1C)C[C@@H]1CCCC[C@H]1OC, C17H27NO2**

47
CO[C@H](Cc1cccnc1C)C[C@@H]1CCCC[C@H]1OC
C -2.60 1.49 -2.19
O -2.51 0.67 -1.04
C -1.40 -0.22 -1.07
C -1.70 -1.31 -0.05
C -0.80 -2.50 -0.18
C 0.36 -2.61 0.58
C 1.19 -3.71 0.42
C 0.82 -4.67 -0.51
N -0.29 -4.60 -1.25
C -1.08 -3.54 -1.09
C -2.33 -3.53 -1.93
C -0.05 0.48 -0.85
C 0.12 1.27 0.45
C -0.54 2.65 0.38
C -0.32 3.48 1.64
C 1.17 3.63 1.92
C 1.82 2.26 2.04
C 1.60 1.42 0.79
O 2.13 0.11 0.95
C 3.53 0.04 0.82
H -1.77 2.20 -2.25
H -2.60 0.88 -3.10
H -3.53 2.04 -2.12
H -1.35 -0.68 -2.07
H -1.63 -0.90 0.96
H -2.74 -1.60 -0.20
H 0.62 -1.83 1.28
H 2.10 -3.82 1.00
H 1.44 -5.55 -0.67
H -2.40 -2.62 -2.53
H -2.32 -4.39 -2.58
H -3.22 -3.56 -1.30
H 0.15 1.15 -1.69
H 0.71 -0.30 -0.89
H -0.33 0.72 1.28
H -1.60 2.53 0.18
H -0.12 3.19 -0.48
H -0.80 2.98 2.48
H -0.79 4.45 1.53
H 1.64 4.19 1.11
H 1.33 4.20 2.84
H 2.89 2.36 2.23
H 1.40 1.71 2.88
H 2.11 1.90 -0.07
H 3.85 0.45 -0.14
H 3.80 -1.01 0.85
H 4.05 0.56 1.62

Vibrational wavenumbers, cm⁻¹: 13, 28, 52, 60, 69, 82, 100, 118, 121, 128, 161, 168, 186, 203, 240, 262, 278, 301, 310, 342, 356, 372, 415, 420, 431, 442, 479, 482, 495, 545, 546, 573, 615, 635, 747, 764, 802, 808, 820, 852, 874, 878, 898, 917, 927, 960, 965, 983, 992, 994, 1015, 1029, 1059, 1067, 1080, 1088, 1097, 1109, 1121, 1132, 1143, 1150, 1159, 1174, 1184, 1185, 1190, 1208, 1224, 1230, 1245, 1251, 1269, 1282, 1284, 1294, 1303, 1315, 1330, 1335, 1350, 1372, 1377, 1380, 1387, 1394, 1401, 1405, 1410, 1416, 1473, 1476, 1480, 1484, 1489, 1490, 1493, 1497, 1498, 1499, 1500, 1505, 1506, 1510, 1519, 1521, 1620, 1640, 2945, 2966, 2997, 2999, 3000, 3017, 3020, 3024, 3028, 3031, 3040, 3060, 3060, 3064, 3076, 3079, 3084, 3086, 3101, 3110, 3111, 3129, 3132, 3153, 3170, 3188, 3204
Zero-point energy: 1099 kJ/mol
Entropy at 298.15 K (vibrations below 60 cm^-1 counted as 60): 620.2 J/(mol K)
Rotational constants (GHz): 0.480, 0.232, 0.168

**CO[C@H](Cc1cccnc1C)C[C@@H]1CCCC[C@@H]1OC, C17H27NO2**

47
CO[C@H](Cc1cccnc1C)C[C@@H]1CCCC[C@@H]1OC
C -0.75 1.32 -3.62
O 0.13 0.71 -2.71
C -0.10 1.08 -1.35
C 0.46 2.47 -1.06
C 0.06 2.97 0.31
C -1.25 3.37 0.53
C -1.65 3.80 1.78
C -0.69 3.83 2.79
N 0.58 3.46 2.60
C 0.95 3.04 1.39
C 2.40 2.65 1.25
C 0.55 0.02 -0.48
C 0.05 -1.40 -0.73
C -1.45 -1.57 -0.46
C -1.90 -3.00 -0.71
C -1.09 -4.00 0.11
C 0.40 -3.83 -0.17
C 0.85 -2.40 0.10
O 0.68 -2.03 1.47
C 1.56 -2.70 2.35
H -0.61 2.40 -3.67
H -0.55 0.89 -4.59
H -1.79 1.12 -3.35
H -1.18 1.09 -1.17
H 1.54 2.44 -1.17
H 0.08 3.17 -1.81
H -1.96 3.34 -0.29
H -2.66 4.12 1.98
H -0.95 4.16 3.78
H 2.90 3.23 0.48
H 2.90 2.81 2.20
H 2.50 1.59 0.98
H 1.63 0.05 -0.67
H 0.39 0.28 0.56
H 0.23 -1.65 -1.78
H -2.02 -0.89 -1.09
H -1.65 -1.29 0.58
H -2.97 -3.10 -0.48
H -1.78 -3.24 -1.77
H -1.40 -5.02 -0.11
H -1.28 -3.82 1.18
H 0.99 -4.53 0.42
H 0.60 -4.05 -1.22
H 1.92 -2.30 -0.15
H 1.47 -2.21 3.31
H 1.30 -3.75 2.46
H 2.59 -2.63 2.00

Vibrational wavenumbers, cm⁻¹: 13, 26, 39, 52, 60, 73, 89, 110, 124, 133, 152, 165, 184, 217, 224, 242, 264, 298, 307, 342, 356, 367, 387, 412, 426, 456, 471, 512, 526, 559, 573, 589, 621, 665, 743, 772, 793, 809, 815, 845, 858, 875, 881, 907, 926, 960, 970, 990, 992, 997, 1009, 1042, 1054, 1062, 1078, 1091, 1100, 1102, 1119, 1131, 1144, 1146, 1160, 1174, 1178, 1184, 1186, 1198, 1221, 1232, 1245, 1262, 1268, 1275, 1286, 1298, 1302, 1321, 1323, 1345, 1356, 1370, 1374, 1379, 1392, 1393, 1403, 1407, 1416, 1423, 1473, 1477, 1479, 1482, 1483, 1485, 1488, 1492, 1495, 1500, 1502, 1503, 1505, 1508, 1518, 1521, 1620, 1637, 2962, 2981, 2994, 2996, 3013, 3020, 3028, 3031, 3035, 3039, 3043, 3048, 3054, 3057, 3072, 3078, 3080, 3086, 3091, 3107, 3111, 3130, 3133, 3155, 3163, 3173, 3207
Zero-point energy: 1099 kJ/mol
Entropy at 298.15 K (vibrations below 60 cm^-1 counted as 60): 624.9 J/(mol K)
Rotational constants (GHz): 0.446, 0.211, 0.176